Conformers of C=C[C@H](C#CC)S/C=C\C#N, computed (isolated molecules, atoms numbered as in the SMILES, hydrogens last, ±0.1 kcal/mol)

conformer	shape	ΔE (kcal/mol)
1	C1-C2-C3-C4 4°; C2-C3-S7-C8 66°; C3-S7-C8-C9 178°	0.00
2	C1-C2-C3-C4 5°; C2-C3-S7-C8 66°; C3-S7-C8-C9 -178°	0.00
3	C1-C2-C3-C4 4°; C2-C3-S7-C8 65°; C3-S7-C8-C9 178°	0.02
4	C1-C2-C3-C4 5°; C2-C3-S7-C8 66°; C3-S7-C8-C9 -177°	0.03
5	C1-C2-C3-C4 5°; C2-C3-S7-C8 -173°; C3-S7-C8-C9 175°	1.17